Vibrations (computed, gas phase, harmonic):

CC(=O)CNC(=O)NCC1CC1, C8H14N2O2:

Vibrational wavenumbers, cm⁻¹: 19, 29, 44, 57, 79, 86, 114, 181, 245, 258, 294, 306, 383, 428, 459, 500, 541, 570, 627, 727, 776, 781, 818, 841, 856, 864, 917, 947, 970, 1009, 1045, 1058, 1077, 1094, 1114, 1147, 1188, 1200, 1204, 1221, 1226, 1253, 1268, 1310, 1362, 1383, 1406, 1433, 1472, 1474, 1479, 1486, 1489, 1513, 1520, 1561, 1753, 1778, 3026, 3050, 3054, 3060, 3122, 3125, 3138, 3146, 3168, 3177, 3226, 3240, 3577, 3616
Zero-point energy: 138.6 kcal/mol
Entropy at 298.15 K (vibrations below 60 cm^-1 counted as 60): 491.5 J/(mol K)
Rotational constants (GHz): 3.059, 0.320, 0.308

CC(=O)CNC(=O)NCCN, C6H13N3O2:

Vibrational wavenumbers, cm⁻¹: 27, 35, 48, 68, 94, 110, 158, 181, 241, 266, 269, 308, 340, 455, 482, 501, 556, 600, 621, 760, 780, 826, 866, 870, 923, 937, 970, 1013, 1074, 1097, 1110, 1139, 1197, 1202, 1226, 1247, 1264, 1298, 1334, 1366, 1397, 1410, 1432, 1474, 1485, 1488, 1510, 1512, 1522, 1558, 1660, 1746, 1777, 2999, 3014, 3026, 3049, 3055, 3091, 3118, 3120, 3168, 3507, 3580, 3595, 3596
Zero-point energy: 128.3 kcal/mol
Entropy at 298.15 K (vibrations below 60 cm^-1 counted as 60): 480.0 J/(mol K)
Rotational constants (GHz): 2.767, 0.400, 0.359

CC(=O)CNC(=O)NCN(C)C, C7H15N3O2:

Vibrational wavenumbers, cm⁻¹: 28, 37, 58, 66, 80, 95, 136, 175, 229, 244, 270, 283, 299, 356, 394, 404, 451, 465, 499, 599, 624, 708, 725, 784, 841, 866, 870, 955, 1000, 1050, 1069, 1071, 1093, 1124, 1152, 1197, 1199, 1225, 1252, 1256, 1290, 1315, 1343, 1388, 1408, 1431, 1441, 1457, 1474, 1480, 1486, 1494, 1496, 1500, 1510, 1512, 1521, 1563, 1756, 1780, 2948, 2951, 2962, 3020, 3043, 3048, 3055, 3084, 3093, 3119, 3132, 3144, 3166, 3476, 3652
Zero-point energy: 145.5 kcal/mol
Entropy at 298.15 K (vibrations below 60 cm^-1 counted as 60): 501.0 J/(mol K)
Rotational constants (GHz): 1.207, 0.583, 0.429

CC(=O)CNC(=O)NCNC(C)=O, C7H13N3O3:

Vibrational wavenumbers, cm⁻¹: 37, 49, 52, 68, 94, 102, 109, 120, 166, 193, 251, 300, 326, 353, 410, 451, 466, 486, 523, 582, 604, 631, 653, 698, 721, 804, 827, 838, 890, 965, 982, 1004, 1066, 1074, 1093, 1104, 1147, 1194, 1210, 1249, 1281, 1302, 1344, 1383, 1402, 1404, 1420, 1450, 1472, 1475, 1484, 1486, 1494, 1522, 1536, 1559, 1742, 1757, 1785, 3044, 3053, 3063, 3114, 3120, 3121, 3131, 3165, 3165, 3181, 3592, 3617, 3624
Zero-point energy: 134.6 kcal/mol
Entropy at 298.15 K (vibrations below 60 cm^-1 counted as 60): 510.2 J/(mol K)
Rotational constants (GHz): 1.159, 0.568, 0.452

CC(=O)NCNC(=O)NCC#N, C6H10N4O2:

Vibrational wavenumbers, cm⁻¹: 13, 23, 33, 64, 72, 89, 160, 191, 235, 273, 327, 343, 378, 424, 444, 480, 547, 596, 615, 625, 689, 719, 801, 856, 910, 925, 1010, 1041, 1062, 1079, 1096, 1146, 1194, 1246, 1279, 1313, 1349, 1388, 1408, 1425, 1462, 1471, 1480, 1493, 1520, 1541, 1562, 1736, 1763, 2293, 3061, 3096, 3119, 3143, 3151, 3156, 3182, 3598, 3631, 3647
Zero-point energy: 110.0 kcal/mol
Entropy at 298.15 K (vibrations below 60 cm^-1 counted as 60): 484.8 J/(mol K)
Rotational constants (GHz): 1.313, 0.589, 0.478